Distorted molecules, calculated positions (Å) and forces (kJ/mol/Å, ±0.9). Atoms in the order of the SMILES, hydrogens last

**C=CCCC(O)(O)P(C)C**

Energy above the relaxed shape: 516.0 kJ/mol

25
positions, forces
C -0.608 3.478 -0.921 530.2 268.7 -343.1
C -1.104 2.325 -0.893 -546.3 -476.9 306.5
C -0.685 1.071 -1.523 -369.0 -256.1 -35.1
C -0.419 -0.160 -0.471 -828.6 -121.1 -1085.0
C 0.711 -0.115 0.147 665.2 422.5 713.9
O 0.616 1.122 1.164 -47.6 -120.5 -140.2
O 1.819 0.156 -0.562 -52.6 6.3 -416.6
P 1.017 -1.454 1.178 324.5 -163.4 448.1
C 0.917 -2.892 0.120 -605.5 -77.9 231.3
C -0.325 -1.604 2.435 -167.4 87.0 -389.0
H 0.374 3.531 -1.673 -239.5 53.5 209.8
H -0.974 4.295 -0.397 -34.3 138.9 63.3
H -2.102 2.142 -0.145 251.0 55.1 -192.1
H -1.606 0.720 -2.282 213.9 69.0 200.4
H 0.121 1.170 -2.150 202.6 35.3 -124.5
H -1.381 -0.349 -0.012 42.2 -3.3 85.8
H -0.322 -1.162 -1.308 -35.9 253.9 209.5
H 0.251 1.790 0.538 47.4 -32.8 96.1
H 2.675 0.256 -0.197 42.2 -23.9 164.0
H 1.469 -2.682 -0.669 259.0 49.9 -360.6
H -0.226 -3.065 -0.232 228.0 21.2 49.1
H 1.186 -3.780 0.649 47.0 -40.2 20.4
H -0.540 -0.688 3.012 22.5 -52.2 -51.0
H -0.024 -2.424 3.018 -15.7 -109.6 78.9
H -1.152 -1.847 1.603 66.8 16.6 260.3

Bond to hydrogen, length, relaxed length, force on H away from its neighbour:
C1–H11 1.238 1.082 -315.1
C1–H12 1.037 1.081 153.5
C2–H13 1.261 1.085 -320.7
C3–H14 1.244 1.093 -300.1
C3–H15 1.026 1.090 238.7
C4–H16 1.083 1.091 -0.5
C4–H17 1.309 1.089 -330.9
O6–H18 0.986 0.964 -100.8
O7–H19 0.936 0.964 100.0
C9–H20 0.986 1.089 444.4
C9–H21 1.208 1.090 -233.0
C9–H22 1.068 1.090 55.4
C10–H23 1.104 1.088 -74.4
C10–H24 1.050 1.090 124.9
C10–H25 1.198 1.090 -230.3

**CS[C@@H]1CCC[C@H](ON=O)C1**

Energy above the relaxed shape: 128.1 kJ/mol

24
positions, forces
C -0.815 -3.278 -0.770 76.4 128.9 314.3
S -1.774 -1.822 -1.149 -31.4 66.3 -31.0
C -0.982 -0.529 -0.144 162.5 -163.1 208.8
C -1.729 0.739 -0.125 -66.1 162.5 68.9
C -1.081 1.861 0.812 75.2 -242.3 -131.6
C 0.398 2.040 0.402 -234.3 231.1 -252.6
C 1.083 0.769 0.404 359.3 -12.0 51.1
O 2.521 1.085 -0.100 -226.9 -32.6 44.3
N 3.439 0.197 0.588 -883.2 -132.9 331.1
O 4.449 0.327 0.225 930.5 106.6 -315.8
C 0.491 -0.260 -0.473 68.1 -226.1 -173.7
H 0.203 -3.193 -1.092 51.7 9.7 -17.6
H -0.823 -3.453 0.373 3.5 16.1 -170.2
H -1.244 -4.092 -1.237 -103.3 -153.3 -94.3
H -0.953 -0.894 0.913 -27.2 -14.2 -53.0
H -1.738 1.088 -1.147 -28.8 53.2 -33.6
H -2.754 0.584 0.222 3.4 -5.2 -25.3
H -1.663 2.742 0.708 -32.1 82.9 5.6
H -1.087 1.498 1.838 -28.7 8.6 16.2
H 0.436 2.493 -0.658 -20.6 -87.1 116.5
H 0.812 2.839 0.954 90.7 35.7 109.5
H 1.237 0.426 1.439 -10.5 -17.7 -31.0
H 0.537 0.039 -1.525 1.2 47.3 4.6
H 1.169 -1.210 -0.512 -129.4 137.5 58.7

Bond to hydrogen, length, relaxed length, force on H away from its neighbour:
C1–H12 1.071 1.087 55.2
C1–H13 1.156 1.088 -170.7
C1–H14 1.032 1.088 206.6
C3–H15 1.119 1.095 -46.2
C4–H16 1.080 1.094 49.2
C4–H17 1.093 1.091 -10.5
C5–H18 1.061 1.090 85.9
C5–H19 1.088 1.094 12.6
C6–H20 1.153 1.093 -142.0
C6–H21 1.056 1.090 119.8
C7–H22 1.101 1.094 -25.1
C11–H23 1.095 1.091 8.5
C11–H24 1.168 1.091 -188.9

**CC(=O)NCC#CCc1ccccc1**

Energy above the relaxed shape: 925.6 kJ/mol

27
positions, forces
C -1.755 -1.812 -3.774 -669.5 -249.3 154.1
C -0.961 -2.731 -3.024 264.9 -359.6 602.0
O -0.795 -3.990 -2.948 -101.1 215.6 -259.9
N -0.389 -2.140 -1.916 -337.1 648.3 -245.0
C 0.443 -2.709 -1.014 -284.1 -44.4 788.5
C 0.894 -1.681 0.219 -156.3 -285.4 -485.4
C 1.151 -0.617 0.728 325.9 -43.1 246.3
C 1.955 0.155 1.773 -236.3 314.6 -349.5
C 0.874 1.347 1.814 607.1 121.9 213.9
C -0.384 1.204 2.027 -422.2 -56.3 -28.8
C -1.326 2.302 1.991 3.8 -11.8 106.8
C -0.776 3.580 1.937 856.0 -1297.3 -242.1
C 0.798 3.671 1.825 -1433.9 1316.1 -3.3
C 1.405 2.698 1.879 1350.9 -1526.5 -223.5
H -1.369 -1.661 -4.636 289.1 151.6 -551.8
H -2.172 -0.829 -3.339 66.7 -199.1 -31.7
H -2.642 -2.670 -4.222 167.2 278.2 152.6
H -0.672 -1.103 -1.822 102.1 -230.7 19.5
H -0.265 -3.564 -0.312 247.4 168.2 -223.0
H 1.214 -3.038 -1.564 318.0 -200.0 -71.1
H 2.191 -0.314 2.698 -21.0 -57.1 53.2
H 2.896 0.655 1.319 -143.5 -115.9 60.8
H -0.730 0.204 2.132 -69.3 -58.6 -1.3
H -2.408 1.948 2.193 166.8 135.7 -46.9
H -1.223 4.298 2.131 -720.9 1162.6 241.9
H 1.012 4.657 1.647 137.9 196.6 -10.5
H 2.638 2.694 1.544 -308.8 25.7 134.2

Bond to hydrogen, length, relaxed length, force on H away from its neighbour:
C1–H15 0.956 1.089 637.9
C1–H16 1.153 1.088 -205.8
C1–H17 1.313 1.086 -346.8
N4–H18 1.079 1.003 -246.8
C5–H19 1.313 1.090 -362.0
C5–H20 1.003 1.090 349.2
C8–H21 1.064 1.093 66.8
C8–H22 1.158 1.090 -190.4
C10–H23 1.063 1.082 77.5
C11–H24 1.156 1.083 -205.8
C12–H25 0.868 1.080 1387.4
C13–H26 1.025 1.081 219.8
C14–H27 1.278 1.081 -333.3

**C=C[C@@H](S/C=C\B(O)O)C(=O)O**

Energy above the relaxed shape: 220.3 kJ/mol

21
positions, forces
C -0.675 -1.319 3.458 328.1 -588.7 330.6
C -0.250 -1.370 2.239 49.5 0.4 -231.9
C -0.713 -0.348 1.270 -11.1 31.8 22.1
S 0.714 0.642 0.733 1.1 -3.3 -34.1
C -0.078 1.695 -0.420 34.0 125.5 -309.5
C 0.371 1.947 -1.756 216.8 -673.9 807.8
B 1.517 1.199 -2.405 182.4 -174.7 29.8
O 2.232 0.106 -1.917 20.8 149.0 -222.1
O 1.940 1.664 -3.580 24.5 85.8 -167.1
C -1.418 -0.949 0.101 -440.4 202.7 -218.4
O -2.578 -0.476 -0.274 504.9 -249.5 136.2
O -0.738 -1.913 -0.581 65.0 158.1 282.6
H -0.223 -2.274 4.198 -148.6 288.4 -194.3
H -1.203 -0.621 3.953 -182.5 222.2 108.2
H 0.391 -2.141 1.809 -19.1 4.3 48.0
H -1.404 0.313 1.793 -11.5 0.3 -35.5
H -0.945 2.268 -0.048 49.1 -37.9 -7.1
H -0.026 2.654 -2.203 -386.9 627.1 -402.5
H 1.859 -0.283 -1.175 -93.0 -93.8 213.9
H 2.639 1.208 -4.064 -31.4 -3.7 63.0
H -1.267 -2.105 -1.307 -151.6 -69.9 -219.6

Bond to hydrogen, length, relaxed length, force on H away from its neighbour:
C1–H13 1.290 1.079 -377.1
C1–H14 1.005 1.082 303.3
C2–H15 1.091 1.083 -33.2
C3–H16 1.090 1.088 -9.6
C5–H17 1.104 1.084 -60.6
C6–H18 0.926 1.085 839.1
O8–H19 0.917 0.964 250.7
O9–H20 0.965 0.959 -52.6
O12–H21 0.919 0.965 275.5

**COCCC(=N)OCOc1ccccc1**

Energy above the relaxed shape: 177.4 kJ/mol

30
positions, forces
C -4.079 3.093 1.802 388.5 389.4 -9.1
O -2.924 2.310 2.058 -37.7 -61.2 -11.1
C -2.944 1.145 1.277 48.5 54.1 -334.2
C -1.713 0.279 1.537 -248.3 -228.9 16.0
C -0.413 0.792 1.192 131.5 317.6 -174.9
N -0.103 2.043 1.013 -136.4 -26.6 57.6
O 0.505 -0.149 0.901 -82.5 -14.2 52.6
C 1.792 0.336 0.635 -43.7 -212.7 -416.0
O 2.567 -0.832 0.370 39.4 183.1 287.4
C 2.513 -1.493 -0.780 -313.9 321.4 -109.1
C 1.544 -1.067 -1.776 204.6 -280.9 66.5
C 1.601 -1.867 -2.910 -273.0 226.3 -77.6
C 2.515 -2.841 -3.098 157.4 -181.6 -80.7
C 3.476 -3.198 -2.158 -209.4 256.4 114.0
C 3.419 -2.456 -0.935 361.9 -328.9 -57.5
H -3.952 4.008 2.514 -70.6 -166.6 -116.7
H -4.023 3.495 0.755 -20.7 -35.4 71.0
H -4.914 2.549 1.933 -294.3 -157.9 64.8
H -2.928 1.450 0.069 -0.5 -52.8 266.1
H -3.875 0.537 1.355 52.2 44.5 45.3
H -1.937 -0.700 0.967 62.4 126.1 98.1
H -1.702 0.063 2.610 -5.8 -32.9 -2.5
H -0.937 2.690 1.202 144.5 -146.7 -11.5
H 2.131 0.884 1.402 160.4 117.7 306.2
H 1.817 1.043 -0.218 -31.1 -61.8 2.8
H 0.740 -0.409 -1.564 -23.8 55.0 7.3
H 0.827 -1.669 -3.701 92.9 -30.4 70.5
H 2.515 -3.358 -4.041 -5.6 -17.4 -18.8
H 4.172 -3.933 -2.392 112.2 -105.9 1.0
H 4.228 -2.664 -0.145 -159.3 51.2 -107.4

Bond to hydrogen, length, relaxed length, force on H away from its neighbour:
C1–H16 1.166 1.086 -209.6
C1–H17 1.123 1.094 -79.9
C1–H18 1.005 1.093 338.4
C3–H19 1.246 1.097 -270.9
C3–H20 1.115 1.095 -64.7
C4–H21 1.155 1.090 -167.4
C4–H22 1.095 1.091 4.0
N6–H23 1.072 1.015 -202.9
C8–H24 1.002 1.086 353.1
C8–H25 1.108 1.090 -42.3
C11–H26 1.060 1.079 53.6
C12–H27 1.124 1.080 -118.9
C13–H28 1.075 1.080 24.8
C14–H29 1.039 1.080 149.9
C15–H30 1.150 1.081 -195.2

**N[C@@H](C[N+](=O)[O-])c1ccc(F)cc1**

Energy above the relaxed shape: 1010.6 kJ/mol

22
positions, forces
N 0.460 1.063 -1.728 603.5 15.1 -404.6
C 0.510 0.870 -0.319 255.1 38.3 11.1
C -0.427 1.863 0.106 -219.3 113.0 503.6
N 0.105 3.326 0.125 -76.3 -579.8 557.0
O 0.137 3.874 -0.879 57.2 373.2 -464.5
O 0.390 3.665 1.262 60.6 155.9 -2.5
C 0.252 -0.526 0.098 -489.6 -57.4 -605.3
C 0.602 -1.172 1.248 970.4 3361.6 -634.0
C 0.418 -2.172 1.531 -1022.2 -3812.7 1123.9
C -0.820 -2.980 0.620 498.2 -376.1 743.4
F -1.143 -4.341 0.949 45.4 282.9 -27.1
C -1.021 -2.524 -0.533 -19.7 177.9 -91.7
C -0.639 -1.258 -0.808 299.6 443.5 -148.9
H 1.502 0.455 -2.136 -380.5 213.7 105.8
H 0.799 2.133 -1.909 -107.0 -316.4 35.9
H 1.462 1.199 0.133 20.5 -32.3 1.1
H -0.735 1.545 1.205 30.3 139.3 -201.7
H -1.258 2.013 -0.513 -136.7 -59.7 -90.2
H 1.341 -0.492 1.807 -76.9 -96.9 -17.9
H 0.685 -2.921 2.576 -52.8 258.2 -325.0
H -1.712 -2.861 -1.126 -328.6 -265.1 -332.3
H -0.906 -0.958 -1.917 68.8 23.5 263.7

Bond to hydrogen, length, relaxed length, force on H away from its neighbour:
N1–H14 1.274 1.012 -447.2
N1–H15 1.137 1.012 -335.4
C2–H16 1.104 1.098 8.5
C3–H17 1.185 1.084 -232.4
C3–H18 1.047 1.088 153.3
C8–H19 1.149 1.082 -115.5
C9–H20 1.313 1.079 -416.6
C12–H21 0.971 1.079 528.8
C13–H22 1.179 1.080 -257.5